## Reaction enthalpies from bond strengths, calculated (gas phase, 298.15 K, bond dissociation enthalpies in kcal/mol, machine-learned potential, ±0.5 kcal/mol)

CCCOC(=O)NCSC + methane, C -> CCCOC + CSCNC=O; broken O-C in CCCOC(=O)NCSC 99.5, C-H in methane, C 104.7; formed O-C in CCCOC 83.6, C-H in CSCNC=O 94.2; ΔH 204.2 - 177.8 = 26.4 kcal/mol

FC(F)(F)c1cc(Br)[nH]n1 + hydrogen sulfide, S -> Sc1cc(Br)[nH]n1 + fluoroform, FC(F)F; broken C-C in FC(F)(F)c1cc(Br)[nH]n1 112.9, S-H in hydrogen sulfide, S 90.9; formed C-S in Sc1cc(Br)[nH]n1 91.9, C-H in fluoroform, FC(F)F 106.6; ΔH 203.8 - 198.5 = 5.3 kcal/mol